A distorted molecule, calculated positions (Å) and forces (eV/Å, ±0.009). Atoms in the order of the SMILES, hydrogens last

# N#C[C@@](N)(F)CN

Energy above the relaxed shape: 0.960 eV

13
positions, forces
N 2.318 1.134 -1.759 5.640 1.161 -3.805
C 1.394 0.976 -1.175 -5.829 -1.716 5.000
C 0.236 0.595 -0.300 -0.410 0.411 0.939
N 0.215 1.275 1.009 5.171 2.157 -6.198
F -0.854 0.901 -1.172 -0.140 0.374 0.675
C 0.075 -0.891 -0.031 -1.430 -0.194 -2.734
N -1.158 -1.143 0.781 2.109 -0.753 -0.137
H -0.500 0.940 1.467 -4.826 -1.778 3.179
H 0.216 2.272 0.787 -0.340 -0.360 0.822
H 0.055 -1.369 -1.074 -0.240 0.449 1.327
H 0.953 -1.250 0.386 1.417 -0.687 1.385
H -1.041 -2.119 1.150 -0.729 1.395 -0.659
H -1.915 -1.060 0.121 -0.393 -0.457 0.206